## Computed reaction energies (isolated molecules, 298.15 K, ±0.8 kcal/mol)

reaction	type	reaction enthalpy (kcal/mol)	ΔG (kcal/mol)	log10 K
NC(=O)CC(=C=O)c1ccc(N)c(Cl)c1 + hydrogen chloride, Cl = NC(=O)CC(=C=O)c1ccc(N)cc1 + chlorine, ClCl	reverse of the chlorination of the aromatic ring	27.9	27.4	-20.1
NC(=O)CC(=C=O)c1ccc(N)cc1[N+](=O)[O-] + water, O = NC(=O)CC(=C=O)c1ccc(N)cc1 + nitric acid, O[N+](=O)[O-]	reverse of the nitration of the aromatic ring with nitric acid	25.1	23.4	-17.2
NC(=O)CC(=C=O)c1ccc(N)cc1Cl + hydrogen chloride, Cl = NC(=O)CC(=C=O)c1ccc(N)cc1 + chlorine, ClCl	reverse of the chlorination of the aromatic ring	26.6	26.2	-19.2
ammonia, N + Nc1ccc(C(=C=O)CC(=O)O)cc1 = NC(=O)CC(=C=O)c1ccc(N)cc1 + water, O	reverse of the hydrolysis of the C(=O)-N bond	-3.3	-3.4	2.5